Calculated positions (Å), a relaxed molecule. Atoms in the order of the SMILES, hydrogens last

| atom | x (Å) | y (Å) | z (Å) |
| --- | --- | --- | --- |
| C1 | 0.784 | -2.458 | 3.392 |
| C2 | 1.429 | -1.499 | 2.735 |
| C3 | 0.705 | -0.457 | 1.956 |
| O4 | 1.279 | 0.793 | 2.264 |
| C5 | 0.545 | 1.880 | 1.906 |
| C6 | 1.271 | 3.140 | 2.256 |
| O7 | -0.534 | 1.802 | 1.385 |
| O8 | 0.923 | -0.637 | 0.549 |
| C9 | 0.019 | -1.424 | -0.078 |
| O10 | -0.875 | -1.995 | 0.486 |
| C11 | 0.277 | -1.467 | -1.562 |
| C12 | -0.639 | -0.541 | -2.326 |
| C13 | -1.175 | 0.614 | -1.763 |
| C14 | -1.985 | 1.427 | -2.548 |
| N15 | -2.284 | 1.179 | -3.825 |
| C16 | -1.766 | 0.068 | -4.353 |
| C17 | -0.952 | -0.812 | -3.654 |
| H18 | 1.320 | -3.218 | 3.940 |
| H19 | -0.296 | -2.509 | 3.383 |
| H20 | 2.509 | -1.440 | 2.714 |
| H21 | -0.364 | -0.454 | 2.146 |
| H22 | 2.205 | 3.180 | 1.700 |
| H23 | 1.516 | 3.140 | 3.315 |
| H24 | 0.652 | 3.995 | 2.010 |
| H25 | 0.113 | -2.491 | -1.891 |
| H26 | 1.315 | -1.199 | -1.755 |
| H27 | -0.986 | 0.888 | -0.734 |
| H28 | -2.414 | 2.326 | -2.124 |
| H29 | -2.019 | -0.130 | -5.387 |
| H30 | -0.574 | -1.701 | -4.141 |

Bonds of each atom but hydrogen, with their lengths:
C1: C2 1.329, H18 1.079, H19 1.081
C2: C1 1.329, C3 1.489, H20 1.082
C3: C2 1.489, O4 1.410, O8 1.435, H21 1.086
O4: C3 1.410, C5 1.360
C5: O4 1.360, C6 1.496, O7 1.201
C6: C5 1.496, H22 1.088, H23 1.087, H24 1.084
O7: C5 1.201
O8: C3 1.435, C9 1.353
C9: O8 1.353, O10 1.201, C11 1.507
O10: C9 1.201
C11: C9 1.507, C12 1.510, H25 1.088, H26 1.089
C12: C11 1.510, C13 1.392, C17 1.391
C13: C12 1.392, C14 1.390, H27 1.081
C14: C13 1.390, N15 1.335, H28 1.083
N15: C14 1.335, C16 1.335
C16: N15 1.335, C17 1.388, H29 1.083
C17: C12 1.391, C16 1.388, H30 1.082

Double bonds: C1=C2, C5=O7, C9=O10
Aromatic bonds: C12:C13, C12:C17, C13:C14, C14:N15, N15:C16, C16:C17

C3 [C@@H]: H21, O4, O8 clockwise seen from C2

SMILES: C=C[C@@H](OC(C)=O)OC(=O)Cc1ccncc1